## Bond lengths and angles (calculated, isolated molecules, atoms numbered as in the SMILES, hydrogens last)

### CC(=O)Nc1ccc2nnsc2c1

| bond | length (Å) |
| --- | --- |
| C1-C2 | 1.509 |
| C2=O3 | 1.213 |
| C2-N4 | 1.375 |
| N4-C5 | 1.401 |
| C5:C6 | 1.417 |
| C6:C7 | 1.372 |
| C7:C8 | 1.401 |
| C8:N9 | 1.378 |
| N9:N10 | 1.270 |
| N10:S11 | 1.718 |
| S11:C12 | 1.707 |
| C12:C13 | 1.401 |
| C13:C5 | 1.386 |
| C12:C8 | 1.401 |
| C1-H14 | 1.089 |
| C1-H15 | 1.088 |
| C1-H16 | 1.085 |
| N4-H17 | 1.005 |
| C6-H18 | 1.082 |
| C7-H19 | 1.080 |
| C13-H20 | 1.076 |

| angle | value (degrees) |
| --- | --- |
| C1-C2-O3 | 122.5 |
| C1-C2-N4 | 113.9 |
| O3-C2-N4 | 123.6 |
| C2-N4-C5 | 128.5 |
| N4-C5-C6 | 115.8 |
| N4-C5-C13 | 123.1 |
| C6-C5-C13 | 121.1 |
| C5-C6-C7 | 121.5 |
| C6-C7-C8 | 118.1 |
| C7-C8-N9 | 125.4 |
| C7-C8-C12 | 120.2 |
| N9-C8-C12 | 114.3 |
| C8-N9-N10 | 113.8 |
| N9-N10-S11 | 112.5 |

### CC(=O)Nc1cccc(C(=O)O)c1NC(=O)c1ccc[nH]1

| bond | length (Å) |
| --- | --- |
| C1-C2 | 1.510 |
| C2=O3 | 1.216 |
| C2-N4 | 1.369 |
| N4-C5 | 1.400 |
| C5:C6 | 1.395 |
| C6:C7 | 1.386 |
| C7:C8 | 1.384 |
| C8:C9 | 1.395 |
| C9-C10 | 1.479 |
| C10=O11 | 1.216 |
| C10-O12 | 1.342 |
| C9:C13 | 1.413 |
| C13-N14 | 1.408 |
| N14-C15 | 1.362 |
| C15=O16 | 1.232 |
| C15-C17 | 1.461 |
| C17:C18 | 1.384 |
| C18:C19 | 1.412 |
| C19:C20 | 1.381 |
| C20:N21 | 1.357 |
| C13:C5 | 1.405 |
| N21:C17 | 1.367 |
| C1-H22 | 1.085 |
| C1-H23 | 1.088 |
| C1-H24 | 1.089 |
| N4-H25 | 1.014 |
| C6-H26 | 1.078 |
| C7-H27 | 1.080 |
| C8-H28 | 1.078 |
| O12-H29 | 0.965 |
| N14-H30 | 1.014 |
| C18-H31 | 1.077 |
| C19-H32 | 1.075 |
| C20-H33 | 1.075 |
| N21-H34 | 1.005 |

| angle | value (degrees) |
| --- | --- |
| C1-C2-O3 | 122.3 |
| C1-C2-N4 | 113.7 |
| O3-C2-N4 | 124.1 |
| C2-N4-C5 | 125.3 |
| N4-C5-C6 | 120.4 |
| N4-C5-C13 | 120.0 |
| C6-C5-C13 | 119.6 |
| C5-C6-C7 | 121.1 |
| C6-C7-C8 | 119.9 |
| C7-C8-C9 | 120.2 |
| C8-C9-C10 | 118.4 |
| C8-C9-C13 | 120.3 |
| C10-C9-C13 | 121.1 |
| C9-C10-O11 | 126.1 |

### CC(=O)Nc1cccc([C@@H](C)[C@H]2COC[C@@H](C)C2)c1C=O

| bond | length (Å) |
| --- | --- |
| C1-C2 | 1.510 |
| C2=O3 | 1.215 |
| C2-N4 | 1.375 |
| N4-C5 | 1.390 |
| C5:C6 | 1.398 |
| C6:C7 | 1.382 |
| C7:C8 | 1.390 |
| C8:C9 | 1.390 |
| C9-C10 | 1.525 |
| C10-C11 | 1.535 |
| C10-C12 | 1.540 |
| C12-C13 | 1.526 |
| C13-O14 | 1.413 |
| O14-C15 | 1.414 |
| C15-C16 | 1.519 |
| C16-C17 | 1.520 |
| C16-C18 | 1.526 |
| C9:C19 | 1.417 |
| C19-C20 | 1.467 |
| C20=O21 | 1.224 |
| C19:C5 | 1.423 |
| C18-C12 | 1.528 |
| C1-H22 | 1.086 |
| C1-H23 | 1.089 |
| C1-H24 | 1.087 |
| N4-H25 | 1.013 |
| C6-H26 | 1.075 |
| C7-H27 | 1.081 |
| C8-H28 | 1.081 |
| C10-H29 | 1.095 |
| C11-H30 | 1.088 |
| C11-H31 | 1.089 |
| C11-H32 | 1.089 |
| C12-H33 | 1.093 |
| C13-H34 | 1.088 |
| C13-H35 | 1.101 |
| C15-H36 | 1.100 |
| C15-H37 | 1.089 |
| C16-H38 | 1.094 |
| C17-H39 | 1.092 |
| C17-H40 | 1.090 |
| C17-H41 | 1.090 |
| C18-H42 | 1.091 |
| C18-H43 | 1.098 |
| C20-H44 | 1.092 |

| angle | value (degrees) |
| --- | --- |
| C1-C2-O3 | 121.8 |
| C1-C2-N4 | 113.4 |
| O3-C2-N4 | 124.8 |
| C2-N4-C5 | 128.7 |
| N4-C5-C6 | 121.8 |
| N4-C5-C19 | 118.1 |
| C6-C5-C19 | 120.0 |
| C5-C6-C7 | 119.2 |
| C6-C7-C8 | 121.3 |
| C7-C8-C9 | 121.2 |
| C8-C9-C10 | 116.2 |
| C8-C9-C19 | 118.4 |
| C10-C9-C19 | 125.4 |
| C9-C10-C11 | 113.3 |